Conformers of N#CC/C=N/OC(=O)CN, calculated (gas phase, atoms numbered as in the SMILES, hydrogens last, ±0.004 eV)

conformer: shape | relative energy (eV)
1: C2-C3-C4-N5 -125°; C4-N5-O6-C7 180°; N5-O6-C7-O8 -1°; O6-C7-C9-N10 180°; C7-C9-N10-H16 58° | 0.000
2: C2-C3-C4-N5 123°; C4-N5-O6-C7 177°; N5-O6-C7-O8 180°; O6-C7-C9-N10 -180°; C7-C9-N10-H16 -57° | 0.020
3: C2-C3-C4-N5 125°; C4-N5-O6-C7 -176°; N5-O6-C7-O8 4°; O6-C7-C9-N10 -159°; C7-C9-N10-H16 -159° | 0.055